# Conformers, computed (gas phase, atoms numbered as in the SMILES, hydrogens last, ±0.004 eV)

## CS[C@@H](CC(C)C)[C@@]12OCC[C@H]1O[C@H](O)[C@@H]2NN/C=N\O

conformer: shape | relative energy (eV)
1: C1-S2-C3-C4 -177°; S2-C3-C4-C5 -58°; C3-C4-C5-C6 -56°; S2-C3-C8-O9 78°; O13-C14-O15-H41 60°; hydrogen bond N18-H···O15 2.24 Å | 0.000
2: C1-S2-C3-C4 148°; S2-C3-C4-C5 -79°; C3-C4-C5-C6 -71°; S2-C3-C8-O9 -70°; O13-C14-O15-H41 60° | 0.081
3: C1-S2-C3-C4 74°; S2-C3-C4-C5 -146°; C3-C4-C5-C6 69°; S2-C3-C8-O9 64°; O13-C14-O15-H41 -91°; hydrogen bond N17-H···O9 2.25 Å | 0.210

## C=C(/C=C/CN)c1ccc(C(F)(F)F)cc1

1: C1-C2-C3-C4 -170°; C3-C4-C5-N6 126°; C4-C5-N6-H23 -68°; C1-C2-C7-C8 52°; C9-C10-C11-F12 45° | 0.000
2: C1-C2-C3-C4 179°; C3-C4-C5-N6 117°; C4-C5-N6-H23 65°; C1-C2-C7-C8 92°; C9-C10-C11-F12 90° | 0.025
3: C1-C2-C3-C4 -179°; C3-C4-C5-N6 -7°; C4-C5-N6-H23 -68°; C1-C2-C7-C8 86°; C9-C10-C11-F12 -27° | 0.027
4: C1-C2-C3-C4 -179°; C3-C4-C5-N6 -6°; C4-C5-N6-H23 174°; C1-C2-C7-C8 -92°; C9-C10-C11-F12 89° | 0.027
5: C1-C2-C3-C4 170°; C3-C4-C5-N6 -122°; C4-C5-N6-H23 -177°; C1-C2-C7-C8 125°; C9-C10-C11-F12 75° | 0.053

## C=C(/C=C\CN)c1ccc(C(F)(F)F)cc1

1: C1-C2-C3-C4 44°; C3-C4-C5-N6 140°; C4-C5-N6-H23 -69°; C1-C2-C7-C8 -149°; C9-C10-C11-F12 157° | 0.000
2: C1-C2-C3-C4 46°; C3-C4-C5-N6 137°; C4-C5-N6-H23 176°; C1-C2-C7-C8 32°; C9-C10-C11-F12 -12° | 0.001
3: C1-C2-C3-C4 147°; C3-C4-C5-N6 122°; C4-C5-N6-H23 172°; C1-C2-C7-C8 -45°; C9-C10-C11-F12 -97° | 0.005
4: C1-C2-C3-C4 153°; C3-C4-C5-N6 -144°; C4-C5-N6-H23 67°; C1-C2-C7-C8 133°; C9-C10-C11-F12 55° | 0.014
5: C1-C2-C3-C4 151°; C3-C4-C5-N6 -131°; C4-C5-N6-H23 -59°; C1-C2-C7-C8 -44°; C9-C10-C11-F12 -39° | 0.032

## CC(=O)O/C=C/c1cccc([Si](C)(C)C)c1

1: C1-C2-O4-C5 -180°; C2-O4-C5-C6 -179°; C5-C6-C7-C8 12°; C10-C11-Si12-C13 -1° | 0.000
2: C1-C2-O4-C5 179°; C2-O4-C5-C6 176°; C5-C6-C7-C8 164°; C10-C11-Si12-C13 -174° | 0.001
3: C1-C2-O4-C5 180°; C2-O4-C5-C6 -179°; C5-C6-C7-C8 -159°; C10-C11-Si12-C13 1° | 0.003
4: C1-C2-O4-C5 -178°; C2-O4-C5-C6 -178°; C5-C6-C7-C8 15°; C10-C11-Si12-C13 -174° | 0.004
5: C1-C2-O4-C5 179°; C2-O4-C5-C6 5°; C5-C6-C7-C8 -153°; C10-C11-Si12-C13 62° | 0.156

## SC[C@@H](Cl)c1ccco1

1: H10-S1-C2-C3 67°; S1-C2-C3-Cl4 174°; C2-C3-C5-C6 134° | 0.000
2: H10-S1-C2-C3 63°; S1-C2-C3-Cl4 168°; C2-C3-C5-C6 -27° | 0.031
3: H10-S1-C2-C3 -63°; S1-C2-C3-Cl4 68°; C2-C3-C5-C6 130° | 0.040
4: H10-S1-C2-C3 -72°; S1-C2-C3-Cl4 176°; C2-C3-C5-C6 135° | 0.043
5: H10-S1-C2-C3 -81°; S1-C2-C3-Cl4 171°; C2-C3-C5-C6 -25° | 0.080

## CN(C)[C@@H]1C[C@@H](C(F)F)[C@@H](CCc2ccc[nH]2)N1

1: C1-N2-C4-C5 -67°; C5-C6-C7-F8 -63°; C6-C10-C11-C12 -163°; C10-C11-C12-C13 -85°; C11-C12-C13-C14 -126°; hydrogen bond N17-H···N18 2.00 Å | 0.000
2: C1-N2-C4-C5 55°; C5-C6-C7-F8 176°; C6-C10-C11-C12 -177°; C10-C11-C12-C13 -65°; C11-C12-C13-C14 117° | 0.091
3: C1-N2-C4-C5 -175°; C5-C6-C7-F8 -179°; C6-C10-C11-C12 -85°; C10-C11-C12-C13 -55°; C11-C12-C13-C14 -80° | 0.092
4: C1-N2-C4-C5 -176°; C5-C6-C7-F8 -179°; C6-C10-C11-C12 172°; C10-C11-C12-C13 51°; C11-C12-C13-C14 110°; hydrogen bond N17-H···N18 2.28 Å | 0.093
5: C1-N2-C4-C5 -63°; C5-C6-C7-F8 -55°; C6-C10-C11-C12 -68°; C10-C11-C12-C13 164°; C11-C12-C13-C14 106° | 0.103